# Proton affinities, computed (gas phase, 298.15 K, from a machine-learned potential, ±0.019 eV)

## Clc1nc(Br)ns1

| ion formed | atom | proton affinity (eV) |
| --- | --- | --- |
| Clc1[nH+]c(Br)ns1 | N | 8.587 |
| Clc1nc(Br)[nH+]s1 | N | 8.473 |

## CSCB(C)C

| ion formed | atom | proton affinity (eV) |
| --- | --- | --- |
| C[SH+]CB(C)C | S | 8.860 |

## CCOCOCCCO

| ion formed | atom | proton affinity (eV) |
| --- | --- | --- |
| CC[OH+]COCCCO | O | 9.239 |
| CCOC[OH+]CCCO | O | 9.072 |

## CSC1CCNC1

| ion formed | atom | proton affinity (eV) |
| --- | --- | --- |
| CSC1CC[NH2+]C1 | N | 9.944 |
| C[SH+]C1CCNC1 | S | 8.953 |

## C=CCCOCCC#N

| ion formed | atom | proton affinity (eV) |
| --- | --- | --- |
| C=CCC[OH+]CCC#N | O | 8.408 |
| C=CCCOCCC#[NH+] | N | 8.397 |

## O=CCC=S

| ion formed | atom | proton affinity (eV) |
| --- | --- | --- |
| [OH+]=CCC=S | O | 8.415 |
| O=CCC=[SH+] | S | 8.233 |

## N#Cc1cc(N)no1

| ion formed | atom | proton affinity (eV) |
| --- | --- | --- |
| N#Cc1cc(N)[nH+]o1 | N | 8.692 |
| N#Cc1cc([NH3+])no1 | N | 8.096 |
| [NH+]#Cc1cc(N)no1 | N | 7.900 |

## CN=CF

| ion formed | atom | proton affinity (eV) |
| --- | --- | --- |
| C[NH+]=CF | N | 8.906 |

## CSCOCC(N)=O

| ion formed | atom | proton affinity (eV) |
| --- | --- | --- |
| CSCOCC(N)=[OH+] | O | 9.309 |
| C[SH+]COCC(N)=O | S | 8.775 |

## N#CCCC=O

| ion formed | atom | proton affinity (eV) |
| --- | --- | --- |
| [NH+]#CCCC=O | N | 8.317 |
| N#CCCC=[OH+] | O | 7.864 |